Computed conformers (gas phase, atoms numbered as in the SMILES, hydrogens last, ±0.1 kcal/mol)

OCC[C@@H]1CCC=C[C@H]1CF:

conformer,shape,ΔE (kcal/mol)
1,H12-O1-C2-C3 -178°; O1-C2-C3-C4 -58°; C2-C3-C4-C5 -64°; C8-C9-C10-F11 -62°,0.00
2,H12-O1-C2-C3 -47°; O1-C2-C3-C4 -58°; C2-C3-C4-C5 -114°; C8-C9-C10-F11 -167°,0.04
3,H12-O1-C2-C3 -177°; O1-C2-C3-C4 -57°; C2-C3-C4-C5 -56°; C8-C9-C10-F11 -57°,0.22
4,H12-O1-C2-C3 178°; O1-C2-C3-C4 61°; C2-C3-C4-C5 -164°; C8-C9-C10-F11 -58°,0.28
5,H12-O1-C2-C3 65°; O1-C2-C3-C4 64°; C2-C3-C4-C5 -158°; C8-C9-C10-F11 -170°,0.30

N/C=C\OCOC(F)(F)F:

conformer,shape,ΔE (kcal/mol)
1,H11-N1-C2-C3 148°; C2-C3-O4-C5 157°; C3-O4-C5-O6 69°; O4-C5-O6-C7 80°; C5-O6-C7-F8 176°,0.00
2,H11-N1-C2-C3 149°; C2-C3-O4-C5 146°; C3-O4-C5-O6 74°; O4-C5-O6-C7 -138°; C5-O6-C7-F8 64°,0.97
3,H11-N1-C2-C3 -155°; C2-C3-O4-C5 -50°; C3-O4-C5-O6 99°; O4-C5-O6-C7 88°; C5-O6-C7-F8 -54°; hydrogen bond N1-H···O6 2.10 Å,1.90
4,H11-N1-C2-C3 -19°; C2-C3-O4-C5 -116°; C3-O4-C5-O6 -178°; O4-C5-O6-C7 -89°; C5-O6-C7-F8 56°,2.49
5,H11-N1-C2-C3 -18°; C2-C3-O4-C5 -121°; C3-O4-C5-O6 -176°; O4-C5-O6-C7 -89°; C5-O6-C7-F8 56°,2.49

COC(=O)c1cccc(S(=O)(=O)NCC2CC2)c1:

conformer,shape,ΔE (kcal/mol)
1,C1-O2-C3-O4 1°; O2-C3-C5-C6 -179°; C8-C9-S10-O11 -26°; C9-S10-N13-C14 62°; S10-N13-C14-C15 177°,0.00
2,C1-O2-C3-O4 0°; O2-C3-C5-C6 -4°; C8-C9-S10-O11 146°; C9-S10-N13-C14 60°; S10-N13-C14-C15 179°,0.33
3,C1-O2-C3-O4 0°; O2-C3-C5-C6 178°; C8-C9-S10-O11 -3°; C9-S10-N13-C14 -84°; S10-N13-C14-C15 179°,0.93
4,C1-O2-C3-O4 0°; O2-C3-C5-C6 180°; C8-C9-S10-O11 174°; C9-S10-N13-C14 -86°; S10-N13-C14-C15 -84°,0.93
5,C1-O2-C3-O4 0°; O2-C3-C5-C6 179°; C8-C9-S10-O11 165°; C9-S10-N13-C14 -91°; S10-N13-C14-C15 -85°,0.95

C=CC/C=C/OCC(=C)CC#N:

conformer,shape,ΔE (kcal/mol)
1,C1-C2-C3-C4 117°; C2-C3-C4-C5 119°; C4-C5-O6-C7 0°; C5-O6-C7-C8 -178°; O6-C7-C8-C9 -128°,0.00
2,C1-C2-C3-C4 -10°; C2-C3-C4-C5 115°; C4-C5-O6-C7 1°; C5-O6-C7-C8 177°; O6-C7-C8-C9 128°,0.15
3,C1-C2-C3-C4 -9°; C2-C3-C4-C5 117°; C4-C5-O6-C7 -1°; C5-O6-C7-C8 -177°; O6-C7-C8-C9 -127°,0.51
4,C1-C2-C3-C4 -6°; C2-C3-C4-C5 118°; C4-C5-O6-C7 4°; C5-O6-C7-C8 70°; O6-C7-C8-C9 -141°,0.67
5,C1-C2-C3-C4 -116°; C2-C3-C4-C5 -117°; C4-C5-O6-C7 0°; C5-O6-C7-C8 180°; O6-C7-C8-C9 0°,1.19

C=CC/C=C\OCC(=C)CC#N:

conformer,shape,ΔE (kcal/mol)
1,C1-C2-C3-C4 -6°; C2-C3-C4-C5 111°; C4-C5-O6-C7 -150°; C5-O6-C7-C8 67°; O6-C7-C8-C9 -129°,0.00
2,C1-C2-C3-C4 118°; C2-C3-C4-C5 116°; C4-C5-O6-C7 171°; C5-O6-C7-C8 175°; O6-C7-C8-C9 128°,1.30
3,C1-C2-C3-C4 118°; C2-C3-C4-C5 113°; C4-C5-O6-C7 159°; C5-O6-C7-C8 166°; O6-C7-C8-C9 128°,1.41
4,C1-C2-C3-C4 -117°; C2-C3-C4-C5 -122°; C4-C5-O6-C7 162°; C5-O6-C7-C8 166°; O6-C7-C8-C9 127°,1.46
5,C1-C2-C3-C4 -119°; C2-C3-C4-C5 -115°; C4-C5-O6-C7 175°; C5-O6-C7-C8 -175°; O6-C7-C8-C9 -129°,1.57

CS[C@@H]1[C@@H](NC(=O)[C@@H](O)SC)[C@@H]1B(O)O:

conformer,shape,ΔE (kcal/mol)
1,C1-S2-C3-C4 -80°; C3-C4-N5-C6 136°; C4-N5-C6-O7 -4°; N5-C6-C8-O9 -15°; C6-C8-O9-H23 167°; hydrogen bond O14-H···O7 2.01 Å,0.00
2,C1-S2-C3-C4 -81°; C3-C4-N5-C6 -78°; C4-N5-C6-O7 -3°; N5-C6-C8-O9 178°; C6-C8-O9-H23 10°; hydrogen bond O9-H···O7 1.98 Å,2.89
3,C1-S2-C3-C4 -78°; C3-C4-N5-C6 135°; C4-N5-C6-O7 -7°; N5-C6-C8-O9 169°; C6-C8-O9-H23 174°; hydrogen bond O14-H···O7 2.03 Å,4.80
4,C1-S2-C3-C4 150°; C3-C4-N5-C6 131°; C4-N5-C6-O7 -4°; N5-C6-C8-O9 -1°; C6-C8-O9-H23 90°,7.61